**Calculated bonds broken and formed (isolated molecules, 298.15 K, bond dissociation enthalpies in kcal/mol, ±0.5 kcal/mol)**

CC(=O)NCC=CCCO + Cl (hydrogen chloride) → CC(=O)NCC=CCC(O)Cl + [H][H] (hydrogen)
Broken: C-H in CC(=O)NCC=CCCO 93.8, Cl-H in Cl (hydrogen chloride) 103.0
Formed: C-Cl in CC(=O)NCC=CCC(O)Cl 80.9, H-H in [H][H] (hydrogen) 104.1
ΔH = 196.8 - 185.0 = 11.8 kcal/mol